Computed deprotonation enthalpy by substituent (gas phase, 298.15 K, ±0.5 kcal/mol)

substituent	molecule	product	deprotonation enthalpy (kcal/mol)
trifluoromethyl	Cc1ccc(C(F)(F)F)[nH]1	Cc1ccc(C(F)(F)F)[n-]1	344.6
formyl	Cc1ccc(C=O)[nH]1	Cc1ccc(C=O)[n-]1	345.8
acetoxy	CC(=O)Oc1ccc(C)[nH]1	CC(=O)Oc1ccc(C)[n-]1	346.2
bromo	Cc1ccc(Br)[nH]1	Cc1ccc(Br)[n-]1	347.0
chloro	Cc1ccc(Cl)[nH]1	Cc1ccc(Cl)[n-]1	347.9
fluoro	Cc1ccc(F)[nH]1	Cc1ccc(F)[n-]1	348.7
ethynyl	C#Cc1ccc(C)[nH]1	C#Cc1ccc(C)[n-]1	350.8
hydroxymethyl	Cc1ccc(CO)[nH]1	Cc1ccc(CO)[n-]1	351.7
benzyl	Cc1ccc(Cc2ccccc2)[nH]1	Cc1ccc(Cc2ccccc2)[n-]1	354.8
methoxy	COc1ccc(C)[nH]1	COc1ccc(C)[n-]1	355.3
aminomethyl	Cc1ccc(CN)[nH]1	Cc1ccc(CN)[n-]1	355.8
dimethylamino	Cc1ccc(N(C)C)[nH]1	Cc1ccc(N(C)C)[n-]1	356.0
tert-butyl	Cc1ccc(C(C)(C)C)[nH]1	Cc1ccc(C(C)(C)C)[n-]1	356.2
H	Cc1ccc[nH]1	Cc1ccc[n-]1	359.5
methyl	Cc1ccc(C)[nH]1	Cc1ccc(C)[n-]1	359.6